Distorted molecules: calculated positions (Å) and forces (eV/Å, ±0.009); atoms in the order of the SMILES, hydrogens last

# CN(C)N[C@H](C(=O)O)c1ccccc1

Energy above the relaxed shape: 0.381 eV

atom x y z Fx Fy Fz
C1 -0.565 -0.630 3.335 -0.007 -0.018 -0.023
N2 0.421 -0.239 2.344 -0.002 0.001 -0.006
C3 1.676 -0.945 2.533 0.011 -0.005 0.021
N4 -0.117 -0.491 1.048 0.001 0.010 0.018
C5 0.335 0.525 0.122 -0.001 0.015 0.018
C6 -0.315 1.846 0.504 0.005 -0.020 0.008
O7 -1.392 1.985 1.014 -0.005 0.003 0.001
O8 0.469 2.882 0.141 0.016 -0.012 -0.016
C9 -0.070 0.163 -1.288 0.014 0.004 -0.031
C10 -1.392 -0.190 -1.562 -0.233 0.025 0.390
C11 -1.769 -0.517 -2.859 -0.875 0.205 2.242
C12 -0.804 -0.464 -3.789 -1.863 -1.592 -6.323
C13 0.484 -0.135 -3.619 1.936 0.698 1.338
C14 0.863 0.190 -2.320 0.392 0.106 0.140
H15 -0.792 -1.705 3.288 0.002 0.005 0.006
H16 -0.181 -0.397 4.327 0.006 0.006 0.011
H17 -1.476 -0.068 3.156 -0.006 0.003 0.001
H18 2.081 -0.710 3.515 -0.007 0.003 0.003
H19 1.548 -2.036 2.460 -0.004 -0.008 0.001
H20 2.396 -0.626 1.782 0.010 0.009 -0.015
H21 0.175 -1.407 0.713 -0.002 -0.010 -0.011
H22 1.419 0.684 0.148 -0.010 0.001 -0.002
H23 -0.028 3.682 0.349 -0.012 0.020 0.012
H24 -2.111 -0.199 -0.755 0.009 0.013 0.064
H25 -2.794 -0.790 -3.067 0.125 0.000 -0.168
H26 -1.129 -0.742 -4.897 0.678 0.579 2.325
H27 1.214 -0.110 -4.415 -0.195 -0.059 -0.065
H28 1.887 0.469 -2.108 0.019 0.018 0.064

Bond to hydrogen, length, relaxed length, force on H away from its neighbour:
C1–H15 1.100 1.100 -0.006
C1–H16 1.089 1.089 0.013
C1–H17 1.085 1.085 0.006
C3–H18 1.088 1.088 0.001
C3–H19 1.101 1.101 0.008
C3–H20 1.088 1.088 0.020
N4–H21 1.018 1.018 0.012
C5–H22 1.096 1.096 -0.010
O8–H23 0.965 0.965 0.025
C10–H24 1.081 1.081 0.042
C11–H25 1.081 1.081 -0.086
C12–H26 1.188 1.080 -2.490
C13–H27 1.080 1.080 -0.085
C14–H28 1.082 1.082 0.035

# C/C=N\OC(=O)CF

Energy above the relaxed shape: 0.899 eV

atom x y z Fx Fy Fz
C1 -1.038 -0.277 2.315 3.315 -0.018 -1.043
C2 -1.334 -0.399 0.855 -2.947 -1.015 3.478
N3 -0.650 -0.244 -0.137 3.265 1.272 -3.091
O4 0.691 0.252 0.230 -0.398 -0.582 -2.068
C5 1.441 0.427 -0.944 5.359 2.164 5.732
O6 2.646 0.788 -0.687 -5.133 -1.607 -1.886
C7 0.829 0.237 -2.224 0.268 -1.071 -3.232
F8 1.792 0.612 -3.175 -0.491 -0.483 0.299
H9 -1.044 -1.252 2.790 -0.659 0.050 0.170
H10 -1.650 0.469 2.716 -1.203 0.636 0.996
H11 0.027 0.081 2.443 -1.169 -0.300 -0.183
H12 -2.346 -0.699 0.597 -0.066 -0.154 -0.010
H13 0.553 -0.834 -2.386 0.340 0.750 0.196
H14 -0.036 0.815 -2.486 -0.481 0.358 0.641

Bond to hydrogen, length, relaxed length, force on H away from its neighbour:
C1–H9 1.085 1.090 0.033
C1–H10 1.045 1.089 1.541
C1–H11 1.131 1.083 -1.217
C2–H12 1.087 1.084 0.106
C7–H13 1.118 1.087 -0.831
C7–H14 1.073 1.088 0.424

# O[C@H](/C=C/[SiH3])c1ccc(Cl)cc1

Energy above the relaxed shape: 1.909 eV

atom x y z Fx Fy Fz
O1 -0.515 1.802 1.650 -0.337 1.810 -0.654
C2 0.206 1.081 0.625 1.370 2.430 1.595
C3 -0.421 1.301 -0.697 2.938 1.106 -1.652
C4 0.322 1.843 -1.744 -8.257 -2.844 -0.250
Si5 -0.483 1.949 -3.464 -0.031 2.393 0.987
C6 0.258 -0.303 1.080 -0.696 -2.337 -0.181
C7 -0.715 -0.803 1.955 1.122 0.370 -0.099
C8 -0.683 -2.165 2.262 0.440 0.138 -0.772
C9 0.197 -3.033 1.698 3.112 0.687 -2.434
Cl10 0.285 -4.728 2.055 -0.320 0.280 0.133
C11 1.227 -2.522 0.737 -1.641 -2.417 2.037
C12 1.195 -1.199 0.457 -6.123 -1.977 5.987
H13 -0.542 2.767 1.383 0.074 -1.822 0.402
H14 1.250 1.505 0.684 -0.743 -0.469 -0.653
H15 -1.432 0.986 -0.735 -0.849 -0.150 -0.502
H16 1.240 2.110 -1.670 5.941 1.578 1.085
H17 0.236 1.161 -4.423 0.373 -0.408 -0.562
H18 -0.463 3.499 -3.906 -0.037 -1.774 0.326
H19 -1.873 1.503 -3.324 -0.122 -0.069 -0.097
H20 -1.398 -0.147 2.502 0.255 -0.258 -0.540
H21 -1.383 -2.574 2.891 -1.590 -0.703 1.580
H22 1.965 -3.256 0.336 -0.760 0.907 0.242
H23 1.784 -0.844 -0.157 5.881 3.529 -5.978

Bond to hydrogen, length, relaxed length, force on H away from its neighbour:
O1–H13 1.002 0.959 -1.865
C2–H14 1.128 1.095 -0.898
C3–H15 1.060 1.086 0.873
C4–H16 0.959 1.088 6.211
Si5–H17 1.434 1.477 0.787
Si5–H18 1.612 1.477 -1.796
Si5–H19 1.466 1.475 0.127
C7–H20 1.094 1.079 -0.584
C8–H21 1.026 1.079 2.333
C11–H22 1.115 1.080 -1.187
C12–H23 0.922 1.083 9.098

# C=C(C)[C@@H]1C=C[C@@H](OC(C)=O)C=C1

Energy above the relaxed shape: 0.546 eV

atom x y z Fx Fy Fz
C1 0.163 -3.265 2.452 0.002 -0.026 0.023
C2 -0.046 -2.008 2.059 -0.021 0.058 -0.016
C3 -0.674 -0.979 2.950 0.033 -0.019 -0.018
C4 0.346 -1.554 0.663 0.177 -0.138 0.137
C5 1.409 -0.496 0.719 3.073 -0.880 1.721
C6 1.281 0.719 0.190 0.272 -0.034 0.140
C7 0.053 1.174 -0.521 -0.083 -0.020 -0.021
O8 0.485 1.583 -1.851 0.004 0.007 -0.006
C9 -0.326 2.448 -2.487 -0.028 0.002 0.012
C10 0.210 2.779 -3.848 0.042 -0.001 0.012
O11 -1.348 2.881 -2.017 0.029 -0.013 -0.005
C12 -0.997 0.116 -0.634 0.000 -0.010 -0.002
C13 -0.857 -1.101 -0.111 0.017 0.077 -0.018
H14 -0.115 -3.594 3.444 0.005 -0.004 -0.002
H15 0.617 -3.994 1.794 -0.001 0.001 -0.011
H16 -0.907 -1.401 3.924 -0.005 0.003 0.014
H17 -0.007 -0.127 3.088 0.008 -0.007 -0.004
H18 -1.592 -0.593 2.507 -0.023 0.009 -0.006
H19 0.768 -2.429 0.157 -0.007 0.010 0.004
H20 2.506 -0.815 1.341 -3.468 1.004 -1.953
H21 2.089 1.436 0.259 -0.017 0.001 -0.011
H22 -0.367 2.064 -0.047 0.013 -0.012 0.013
H23 0.189 1.884 -4.468 -0.003 -0.004 0.001
H24 1.246 3.103 -3.773 -0.021 -0.006 -0.001
H25 -0.399 3.554 -4.297 -0.012 0.012 -0.007
H26 -1.896 0.389 -1.170 0.006 0.003 -0.003
H27 -1.656 -1.825 -0.219 0.007 -0.012 0.007

Bond to hydrogen, length, relaxed length, force on H away from its neighbour:
C1–H14 1.081 1.081 -0.002
C1–H15 1.082 1.082 0.006
C3–H16 1.087 1.087 0.012
C3–H17 1.091 1.091 -0.001
C3–H18 1.090 1.090 0.025
C4–H19 1.095 1.095 -0.013
C5–H20 1.301 1.085 -4.105
C6–H21 1.082 1.082 -0.013
C7–H22 1.092 1.092 -0.009
C10–H23 1.089 1.089 0.003
C10–H24 1.088 1.088 -0.022
C10–H25 1.083 1.083 0.018
C12–H26 1.082 1.082 -0.003
C13–H27 1.084 1.084 0.002